Conformers, computed (gas phase, atoms numbered as in the SMILES, hydrogens last, from a machine-learned potential, ±0.4 kJ/mol)

Cc1ccc(CC(=O)Br)cc1:

conformer  shape                               ΔE (kJ/mol)
1          C4-C5-C6-C7 110°; C5-C6-C7-O8 104°  0.00
2          C4-C5-C6-C7 78°; C5-C6-C7-O8 -103°  0.07
3          C4-C5-C6-C7 -97°; C5-C6-C7-O8 -2°   1.33

N#Cc1ccc(CC(=O)Br)cc1:

conformer  shape                               ΔE (kJ/mol)
1          C5-C6-C7-C8 -72°; C6-C7-C8-O9 105°  0.00
2          C5-C6-C7-C8 79°; C6-C7-C8-O9 -3°    0.97

18
N#Cc1ccc(CC(=O)Br)cc1 conformer 1, 0.00 kJ/mol
N -4.3711 -1.5024 0.9395
C -3.2769 -1.1668 0.7635
C -1.9207 -0.7524 0.5471
C -1.5080 0.5157 0.9600
C -0.1967 0.9107 0.7488
C 0.7106 0.0521 0.1281
C 2.1259 0.5117 -0.1157
C 2.1553 1.5410 -1.2212
O 2.2939 2.7081 -1.1033
Br 1.8784 0.7375 -2.9887
C 0.2894 -1.2093 -0.2836
C -1.0202 -1.6171 -0.0749
H -2.2127 1.1791 1.4390
H 0.1249 1.8947 1.0632
H 2.7550 -0.3269 -0.4039
H 2.5367 0.9935 0.7702
H 0.9860 -1.8739 -0.7755
H -1.3497 -2.5952 -0.3925

18
N#Cc1ccc(CC(=O)Br)cc1 conformer 2, 0.97 kJ/mol
N -0.0084 1.2945 -4.6124
C 0.0453 0.9659 -3.5033
C 0.1145 0.5576 -2.1298
C 0.3192 1.5106 -1.1300
C 0.3912 1.1084 0.1941
C 0.2619 -0.2369 0.5360
C 0.3194 -0.6609 1.9745
C -0.9837 -0.4166 2.7017
O -1.9625 0.0968 2.2904
Br -0.8953 -1.0670 4.5531
C 0.0516 -1.1787 -0.4679
C -0.0215 -0.7903 -1.7982
H 0.4194 2.5524 -1.3962
H 0.5458 1.8473 0.9689
H 0.5534 -1.7201 2.0789
H 1.0878 -0.1190 2.5284
H -0.0553 -2.2239 -0.2105
H -0.1828 -1.5202 -2.5776

Nc1ccc(CC(=O)Br)cc1:

conformer  shape                                                  ΔE (kJ/mol)
1          H12-N1-C2-C3 -26°; C4-C5-C6-C7 110°; C5-C6-C7-O8 104°  0.00
2          H12-N1-C2-C3 26°; C4-C5-C6-C7 101°; C5-C6-C7-O8 102°   0.45
3          H12-N1-C2-C3 27°; C4-C5-C6-C7 -72°; C5-C6-C7-O8 5°     1.74
4          H12-N1-C2-C3 157°; C4-C5-C6-C7 84°; C5-C6-C7-O8 -2°    2.08
5          H12-N1-C2-C3 157°; C4-C5-C6-C7 -89°; C5-C6-C7-O8 179°  8.41

19
Nc1ccc(CC(=O)Br)cc1 conformer 1, 0.00 kJ/mol
N 2.7592 -1.9253 0.3154
C 1.6181 -1.1261 0.2737
C 1.6909 0.2363 0.5673
C 0.5434 1.0168 0.5738
C -0.7022 0.4606 0.3011
C -1.9515 1.3041 0.2859
C -2.4649 1.4461 -1.1249
O -3.3835 0.8893 -1.6161
Br -1.3675 2.6826 -2.1963
C -0.7729 -0.9016 0.0123
C 0.3682 -1.6875 -0.0008
H 3.6210 -1.4296 0.1610
H 2.7065 -2.7579 -0.2471
H 2.6500 0.6848 0.7910
H 0.6211 2.0740 0.7905
H -1.7481 2.2954 0.6842
H -2.7508 0.8360 0.8597
H -1.7313 -1.3534 -0.2100
H 0.2941 -2.7444 -0.2207

19
Nc1ccc(CC(=O)Br)cc1 conformer 2, 0.45 kJ/mol
N -1.9654 2.6410 -0.7079
C -1.0596 1.6048 -0.4921
C -0.1392 1.6709 0.5555
C 0.7203 0.6111 0.8050
C 0.6890 -0.5367 0.0182
C 1.6015 -1.7034 0.2976
C 0.8489 -2.7960 1.0171
O 0.4290 -3.8012 0.5613
Br 0.5501 -2.3676 2.9171
C -0.2334 -0.6016 -1.0248
C -1.0967 0.4523 -1.2807
H -1.6623 3.5402 -0.3746
H -2.3274 2.6945 -1.6445
H -0.1021 2.5543 1.1793
H 1.4214 0.6775 1.6263
H 1.9700 -2.1420 -0.6290
H 2.4410 -1.3946 0.9162
H -0.2785 -1.4875 -1.6452
H -1.8065 0.3839 -2.0948

19
Nc1ccc(CC(=O)Br)cc1 conformer 3, 1.74 kJ/mol
N 0.9530 -3.1282 1.1111
C 0.5960 -1.8400 0.7152
C -0.7483 -1.4607 0.6642
C -1.1000 -0.1627 0.3314
C -0.1284 0.7945 0.0437
C -0.5124 2.1949 -0.3291
C -1.1145 2.3047 -1.7101
O -1.3832 1.4495 -2.4745
Br -1.4767 4.1958 -2.1691
C 1.2082 0.4119 0.0932
C 1.5720 -0.8861 0.4268
H 0.2517 -3.8280 0.9361
H 1.8593 -3.4268 0.7921
H -1.5170 -2.1885 0.8892
H -2.1477 0.1066 0.2909
H -1.2535 2.6177 0.3530
H 0.3421 2.8708 -0.3017
H 1.9813 1.1357 -0.1307
H 2.6178 -1.1610 0.4682

19
Nc1ccc(CC(=O)Br)cc1 conformer 4, 2.08 kJ/mol
N -1.4377 2.2340 -2.1865
C -0.8427 1.4154 -1.2278
C -1.6264 0.6656 -0.3477
C -1.0321 -0.1897 0.5675
C 0.3528 -0.3235 0.6334
C 0.9900 -1.2656 1.6093
C 1.0530 -2.6894 1.1063
O 0.6499 -3.1387 0.0952
Br 1.9537 -3.8610 2.4247
C 1.1294 0.4222 -0.2490
C 0.5454 1.2824 -1.1678
H -0.8549 2.9854 -2.5143
H -2.3588 2.5585 -1.9458
H -2.7044 0.7541 -0.3840
H -1.6589 -0.7602 1.2413
H 2.0130 -0.9751 1.8507
H 0.4535 -1.3022 2.5591
H 2.2080 0.3346 -0.2193
H 1.1671 1.8532 -1.8452

O=C(Br)CC(F)(F)F:

conformer  shape                             ΔE (kJ/mol)
1          O1-C2-C4-C5 0°; C2-C4-C5-F6 -61°  0.00
2          O1-C2-C4-C5 90°; C2-C4-C5-F6 64°  5.12

10
O=C(Br)CC(F)(F)F conformer 1, 0.00 kJ/mol
O -0.8673 -0.7306 -1.7161
C -0.1346 -1.0658 -0.8555
Br 0.6446 -2.8593 -0.8236
C 0.3324 -0.2613 0.3288
C -0.2317 1.1398 0.3585
F 0.1250 1.8436 -0.7136
F 0.2327 1.7819 1.4366
F -1.5608 1.1396 0.4320
H 0.0405 -0.7802 1.2402
H 1.4192 -0.2078 0.3128

10
O=C(Br)CC(F)(F)F conformer 2, 5.12 kJ/mol
O 0.5950 1.6193 1.5020
C 0.1367 0.5528 1.2803
Br 0.2954 -0.9005 2.5621
C -0.6214 0.1718 0.0280
C 0.3007 -0.3562 -1.0500
F 0.9018 -1.4884 -0.6874
F 1.2502 0.5263 -1.3572
F -0.3999 -0.6056 -2.1588
H -1.3639 -0.5908 0.2412
H -1.0945 1.0711 -0.3601

O=C(Br)CCCO:

conformer  shape                                                                   ΔE (kJ/mol)
1          O1-C2-C4-C5 -5°; C2-C4-C5-C6 -71°; C4-C5-C6-O7 -60°; C5-C6-O7-H14 174°  0.00
2          O1-C2-C4-C5 0°; C2-C4-C5-C6 179°; C4-C5-C6-O7 60°; C5-C6-O7-H14 178°    1.50
3          O1-C2-C4-C5 11°; C2-C4-C5-C6 83°; C4-C5-C6-O7 -50°; C5-C6-O7-H14 -57°   1.89
4          O1-C2-C4-C5 -2°; C2-C4-C5-C6 -74°; C4-C5-C6-O7 -59°; C5-C6-O7-H14 -72°  2.70
5          O1-C2-C4-C5 0°; C2-C4-C5-C6 179°; C4-C5-C6-O7 -60°; C5-C6-O7-H14 -70°   3.09

14
O=C(Br)CCCO conformer 1, 0.00 kJ/mol
O -0.5821 -0.4528 -2.1845
C -1.1970 0.1810 -1.3994
Br -3.1345 0.4490 -1.6517
C -0.6982 0.8730 -0.1646
C 0.7756 0.6083 0.1070
C 1.0444 -0.8126 0.5547
O 0.3023 -1.0279 1.7501
H -1.3189 0.5491 0.6699
H -0.9003 1.9358 -0.3064
H 1.1038 1.2870 0.8945
H 1.3675 0.8189 -0.7836
H 2.1139 -0.9402 0.7375
H 0.7422 -1.5190 -0.2210
H 0.3813 -1.9497 1.9974

14
O=C(Br)CCCO conformer 2, 1.50 kJ/mol
O -2.7805 0.2620 -0.6489
C -2.1819 0.2412 0.3687
Br -3.1491 0.3408 2.0857
C -0.6998 0.1481 0.5717
C 0.0601 0.0864 -0.7433
C 1.5521 0.0079 -0.5110
O 1.8099 -1.1723 0.2378
H -0.5047 -0.7295 1.1877
H -0.4041 1.0109 1.1725
H -0.2611 -0.7836 -1.3152
H -0.1622 0.9680 -1.3452
H 2.0720 -0.0212 -1.4713
H 1.8943 0.8920 0.0364
H 2.7549 -1.2506 0.3743

14
O=C(Br)CCCO conformer 3, 1.89 kJ/mol
O 1.7720 -1.2788 -0.3372
C 1.7357 -0.1047 -0.1989
Br 3.3482 0.8670 0.3554
C 0.5821 0.8261 -0.4500
C -0.7302 0.0897 -0.6859
C -1.4102 -0.2953 0.6183
O -0.5380 -0.9487 1.5231
H 0.5205 1.5122 0.3947
H 0.8749 1.4251 -1.3147
H -0.5441 -0.7981 -1.2920
H -1.4070 0.7291 -1.2541
H -1.7408 0.6024 1.1400
H -2.2941 -0.9045 0.4125
H -0.1691 -1.7216 1.0889

14
O=C(Br)CCCO conformer 4, 2.70 kJ/mol
O -2.2465 -0.3282 -0.6716
C -1.8304 -0.2560 0.4320
Br -2.9110 -0.9198 1.9388
C -0.5212 0.3161 0.8944
C 0.3398 0.8032 -0.2619
C 0.9655 -0.3424 -1.0405
O 1.7888 -1.1593 -0.2191
H -0.0106 -0.4578 1.4684
H -0.7630 1.1145 1.5970
H 1.1323 1.4385 0.1393
H -0.2547 1.4160 -0.9404
H 1.5298 0.0481 -1.8900
H 0.1920 -1.0000 -1.4313
H 2.5893 -0.6731 -0.0152

O=C(Br)CCc1ccccc1:

conformer  shape                                                 ΔE (kJ/mol)
1          O1-C2-C4-C5 0°; C2-C4-C5-C6 180°; C4-C5-C6-C7 89°     0.00
2          O1-C2-C4-C5 12°; C2-C4-C5-C6 72°; C4-C5-C6-C7 -101°   0.45
3          O1-C2-C4-C5 114°; C2-C4-C5-C6 -60°; C4-C5-C6-C7 101°  0.84
4          O1-C2-C4-C5 103°; C2-C4-C5-C6 180°; C4-C5-C6-C7 91°   1.96